Distorted molecules, calculated positions (bohr) and forces (hartree/bohr, ±0.00018). Atoms in the order of the SMILES, hydrogens last

## CC#Cc1ccc(-c2ccc(C(F)(F)F)cc2)[nH]1

Energy above the relaxed shape: 0.0203 hartree

{"atoms": ["C", "C", "C", "C", "C", "C", "C", "C", "C", "C", "C", "C", "F", "F", "F", "C", "C", "N", "H", "H", "H", "H", "H", "H", "H", "H", "H", "H"],
 "positions": [[-0.167, 9.965, -6.42], [-0.864, 7.707, -4.994], [-1.531, 5.966, -3.812], [-2.286, 3.761, -2.497], [-4.673, 2.711, -1.921], [-4.214, 0.469, -0.534], [-1.637, 0.119, -0.177], [-0.249, -1.765, 1.105], [-1.37, -4.2, 1.534], [-0.051, -5.964, 2.806], [2.321, -5.589, 3.68], [3.691, -7.625, 5.108], [3.129, -9.919, 4.303], [3.184, -7.576, 7.625], [6.156, -7.425, 4.94], [3.572, -3.268, 3.303], [2.199, -1.397, 2.067], [-0.519, 2.105, -1.343], [-0.817, 11.732, -5.523], [-1.089, 9.933, -8.343], [1.876, 10.038, -6.7], [-6.383, 3.534, -2.505], [-5.683, -0.653, 0.241], [-3.233, -4.572, 0.787], [-0.946, -7.884, 3.11], [5.402, -2.967, 3.969], [3.035, 0.437, 1.817], [1.37, 2.318, -1.587]],
 "forces": [[-0.0107, 0.0049, -0.0202], [0.0233, 0.0773, -0.046], [-0.0252, -0.0773, 0.0464], [-0.0024, -0.034, 0.0263], [0.0496, -0.0006, -0.0012], [-0.0074, 0.0066, -0.0014], [-0.0244, 0.0274, -0.019], [0.0058, -0.0487, 0.0247], [-0.0029, 0.0496, -0.0207], [-0.0322, -0.0649, 0.0101], [0.0488, 0.0155, 0.0144], [-0.0093, 0.0027, 0.0134], [-0.0109, -0.0132, -0.0047], [-0.0055, 0.0018, -0.0072], [0.0234, 0.0087, -0.0047], [-0.049, -0.0152, -0.0111], [0.0001, 0.0061, -0.0067], [0.0085, 0.0352, -0.0229], [0.0047, -0.0099, 0.0001], [0.0109, -0.0016, 0.0191], [-0.0031, 0.0019, 0.0006], [-0.0188, 0.0044, -0.0028], [-0.0065, -0.0101, 0.0052], [0.0, -0.0012, 0.0006], [0.012, 0.0256, -0.0034], [0.0251, 0.0051, 0.0089], [0.0045, 0.0048, 0.0004], [-0.0082, -0.0012, 0.0015]]}

## CC(=O)O/C=C/c1cccc(OC(F)(F)F)c1

Energy above the relaxed shape: 0.0111 hartree

{"atoms": ["C", "C", "O", "O", "C", "C", "C", "C", "C", "C", "C", "O", "C", "F", "F", "F", "C", "H", "H", "H", "H", "H", "H", "H", "H", "H"],
 "positions": [[4.409, -0.008, -9.506], [4.402, 0.894, -6.766], [5.862, 2.483, -5.89], [2.549, -0.284, -5.476], [2.293, 0.346, -3.0], [0.603, -0.844, -1.607], [0.055, -0.338, 1.092], [1.707, 1.173, 2.624], [1.04, 1.527, 5.116], [-1.045, 0.438, 6.148], [-2.637, -0.971, 4.68], [-4.757, -2.133, 5.772], [-6.863, -0.786, 5.723], [-7.566, -0.226, 3.302], [-8.655, -2.194, 6.707], [-6.689, 1.415, 6.917], [-2.119, -1.387, 2.111], [5.757, 1.194, -10.577], [2.51, 0.058, -10.342], [4.989, -1.998, -9.522], [3.664, 1.663, -2.387], [-0.633, -2.253, -2.509], [3.367, 1.931, 1.799], [2.321, 2.612, 6.295], [-1.417, 0.748, 8.131], [-3.417, -2.588, 1.045]],
 "forces": [[0.0078, 0.0078, 0.0045], [0.0274, 0.0283, -0.0123], [-0.0315, -0.034, -0.0123], [0.0002, -0.003, -0.01], [0.005, -0.0057, 0.0042], [-0.0246, -0.0105, 0.0121], [0.0215, 0.0101, -0.0092], [-0.0386, -0.0259, -0.0124], [0.04, 0.0161, -0.0089], [-0.0193, -0.0015, 0.0247], [-0.0013, -0.007, -0.0174], [0.0199, -0.004, 0.0002], [-0.0144, 0.005, -0.0268], [0.0026, -0.0013, 0.0141], [-0.0053, 0.0043, 0.0067], [-0.0025, -0.0027, 0.0039], [-0.0084, -0.0045, 0.0184], [-0.0109, -0.012, 0.0072], [0.0061, 0.0028, 0.005], [0.0013, 0.0058, -0.0014], [0.0068, 0.0139, 0.0081], [0.0077, 0.0079, 0.0026], [0.0124, 0.0071, -0.0021], [-0.0044, -0.0005, 0.0006], [-0.0043, -0.0029, -0.0002], [0.0068, 0.0063, 0.0006]]}

## FC(F)(F)OC/N=C/[C@@H]1CO1

Energy above the relaxed shape: 0.2687 hartree

{"atoms": ["F", "C", "F", "F", "O", "C", "N", "C", "C", "C", "O", "H", "H", "H", "H", "H", "H"],
 "positions": [[-1.33, -5.173, -4.749], [0.315, -2.723, -3.59], [1.568, -2.907, -5.839], [-1.794, -0.702, -3.779], [0.972, -3.265, -1.69], [-0.485, -3.794, 0.572], [-0.926, -1.263, 1.879], [0.193, 0.845, 1.511], [-0.007, 3.199, 2.763], [0.344, 5.389, 1.831], [2.327, 4.559, 2.906], [-2.42, -4.519, -0.147], [0.452, -5.358, 1.647], [1.561, 0.748, -0.604], [-0.825, 2.605, 4.702], [0.263, 5.433, -0.397], [-1.024, 6.966, 2.68]],
 "forces": [[-0.0103, 0.024, 0.0427], [-0.2103, 0.0091, -0.3572], [0.0298, 0.0576, 0.0525], [0.0679, -0.0455, 0.0053], [0.1388, -0.0644, 0.2457], [-0.0545, 0.047, 0.0038], [0.0026, -0.028, 0.0337], [0.0471, -0.0842, -0.1371], [-0.0381, -0.2016, 0.1526], [-0.1194, 0.2346, -0.1596], [0.0882, -0.0285, 0.0498], [0.0341, 0.015, 0.0115], [-0.0007, 0.0285, -0.0068], [-0.0299, 0.0193, 0.0656], [0.006, 0.0308, -0.0272], [0.0076, 0.0084, 0.0404], [0.0411, -0.0223, -0.0156]]}

## NCCN=O

Energy above the relaxed shape: 0.0664 hartree

{"atoms": ["N", "C", "C", "N", "O", "H", "H", "H", "H", "H", "H"],
 "positions": [[1.775, -1.9, 1.659], [-0.897, -1.67, -0.057], [-0.766, 0.862, -1.297], [-1.208, 2.979, 0.585], [0.725, 4.414, 0.701], [3.4, -1.623, 0.3], [2.02, -0.424, 2.907], [-0.953, -3.033, -1.194], [-2.32, -1.671, 1.555], [0.987, 1.46, -2.548], [-2.434, 0.98, -2.498]],
 "forces": [[0.0137, -0.0033, -0.0642], [0.0694, 0.1324, 0.1698], [0.0035, 0.0371, -0.0278], [0.0681, 0.0236, -0.0075], [-0.0606, -0.0406, -0.0019], [-0.0526, -0.0082, 0.0395], [-0.0131, -0.0048, -0.0124], [-0.0051, -0.1155, -0.0891], [0.0117, -0.0037, -0.0303], [-0.0311, -0.0225, 0.0298], [-0.0038, 0.0056, -0.0059]]}